## Vibrations of N#Cc1ccc(C[P@H]Cc2ccccc2)cc1, C15H14NP, computed (gas phase, harmonic)

Frequencies (harmonic, cm-1): 16, 28, 42, 66, 82, 100, 141, 173, 199, 267, 307, 331, 339, 409, 412, 415, 467, 477, 548, 556, 559, 627, 644, 658, 671, 701, 718, 729, 746, 780, 814, 823, 842, 855, 862, 878, 901, 931, 956, 978, 989, 992, 1006, 1018, 1041, 1050, 1097, 1119, 1152, 1169, 1178, 1199, 1200, 1210, 1220, 1223, 1258, 1264, 1317, 1331, 1346, 1362, 1440, 1457, 1468, 1488, 1532, 1546, 1609, 1631, 1651, 1658, 2280, 2397, 3041, 3042, 3092, 3100, 3169, 3172, 3185, 3186, 3187, 3195, 3207, 3208, 3209
Zero-point energy: 154.3 kcal/mol
Entropy at 298.15 K (vibrations below 60 cm^-1 counted as 60): 522.9 J/(mol K)
Rotational constants (GHz): 0.789, 0.232, 0.193